## Electron affinities of radicals (calculated, isolated molecules, 298.15 K, ±0.5 kcal/mol)

radical: anion, electron affinity (kcal/mol)
Cc1nnoc1C=N[O]: Cc1nnoc1C=N[O-], 60.2